Effects of one substituent (computed, isolated molecules, 298.15 K, from a machine-learned potential, ±0.5 kcal/mol):

Bond dissociation enthalpy:

substituent	molecule	product	bond dissociation enthalpy (kcal/mol)
methoxy	COCN(C)C(=O)CS(C)(=O)=O	COCN(C)[C]=O + [CH2]S(C)(=O)=O	88.3
H	CN(C)C(=O)CS(C)(=O)=O	CN(C)[C]=O + [CH2]S(C)(=O)=O	88.4
cyclopropyl	CN(CC1CC1)C(=O)CS(C)(=O)=O	CN([C]=O)CC1CC1 + [CH2]S(C)(=O)=O	88.8
methyl	CCN(C)C(=O)CS(C)(=O)=O	CCN(C)[C]=O + [CH2]S(C)(=O)=O	88.9
cyano	CN(CC#N)C(=O)CS(C)(=O)=O	CN([C]=O)CC#N + [CH2]S(C)(=O)=O	88.9
phenyl	CN(Cc1ccccc1)C(=O)CS(C)(=O)=O	CN([C]=O)Cc1ccccc1 + [CH2]S(C)(=O)=O	89.3
cyclobutyl	CN(CC1CCC1)C(=O)CS(C)(=O)=O	CN([C]=O)CC1CCC1 + [CH2]S(C)(=O)=O	89.4
chloro	CN(CCl)C(=O)CS(C)(=O)=O	CN([C]=O)CCl + [CH2]S(C)(=O)=O	89.5
tert-butyl	CN(CC(C)(C)C)C(=O)CS(C)(=O)=O	CN([C]=O)CC(C)(C)C + [CH2]S(C)(=O)=O	89.6
vinyl	C=CCN(C)C(=O)CS(C)(=O)=O	C=CCN(C)[C]=O + [CH2]S(C)(=O)=O	89.7
formyl	CN(CC=O)C(=O)CS(C)(=O)=O	CN([C]=O)CC=O + [CH2]S(C)(=O)=O	89.9
carboxy	CN(CC(=O)O)C(=O)CS(C)(=O)=O	CN([C]=O)CC(=O)O + [CH2]S(C)(=O)=O	90.0
amino	CN(CN)C(=O)CS(C)(=O)=O	CN([C]=O)CN + [CH2]S(C)(=O)=O	90.1
aminomethyl	CN(CCN)C(=O)CS(C)(=O)=O	CN([C]=O)CCN + [CH2]S(C)(=O)=O	90.2
methoxycarbonyl	COC(=O)CN(C)C(=O)CS(C)(=O)=O	COC(=O)CN(C)[C]=O + [CH2]S(C)(=O)=O	90.2
acetoxy	CC(=O)OCN(C)C(=O)CS(C)(=O)=O	CC(=O)OCN(C)[C]=O + [CH2]S(C)(=O)=O	90.3
methylsulfonyl	CN(CS(C)(=O)=O)C(=O)CS(C)(=O)=O	CN([C]=O)CS(C)(=O)=O + [CH2]S(C)(=O)=O	90.3
acetyl	CC(=O)CN(C)C(=O)CS(C)(=O)=O	CC(=O)CN(C)[C]=O + [CH2]S(C)(=O)=O	90.7
hydroxymethyl	CN(CCO)C(=O)CS(C)(=O)=O	CN([C]=O)CCO + [CH2]S(C)(=O)=O	91.3
hydroxy	CN(CO)C(=O)CS(C)(=O)=O	CN([C]=O)CO + [CH2]S(C)(=O)=O	92.1

substituent	molecule	product	bond dissociation enthalpy (kcal/mol)
phenyl	Nc1cccc2cc(-c3ccccc3)[nH]c12	Nc1cccc2[c]c(-c3ccccc3)[nH]c12 + [H]	118.9
dimethylamino	CN(C)c1cc2cccc(N)c2[nH]1	CN(C)c1[c]c2cccc(N)c2[nH]1 + [H]	119.0
tert-butyl	CC(C)(C)c1cc2cccc(N)c2[nH]1	CC(C)(C)c1[c]c2cccc(N)c2[nH]1 + [H]	119.2
amino	Nc1cc2cccc(N)c2[nH]1	Nc1[c]c2cccc(N)c2[nH]1 + [H]	119.3
ethyl	CCc1cc2cccc(N)c2[nH]1	CCc1[c]c2cccc(N)c2[nH]1 + [H]	119.6
methyl	Cc1cc2cccc(N)c2[nH]1	Cc1[c]c2cccc(N)c2[nH]1 + [H]	119.6
H	Nc1cccc2cc[nH]c12	Nc1cccc2[c]c[nH]c12 + [H]	119.7
vinyl	C=Cc1cc2cccc(N)c2[nH]1	C=Cc1[c]c2cccc(N)c2[nH]1 + [H]	119.7
formyl	Nc1cccc2cc(C=O)[nH]c12	Nc1cccc2[c]c(C=O)[nH]c12 + [H]	120.1
methylthio	CSc1cc2cccc(N)c2[nH]1	CSc1[c]c2cccc(N)c2[nH]1 + [H]	120.1
methoxy	COc1cc2cccc(N)c2[nH]1	COc1[c]c2cccc(N)c2[nH]1 + [H]	120.3
acetamido	CC(=O)Nc1cc2cccc(N)c2[nH]1	CC(=O)Nc1[c]c2cccc(N)c2[nH]1 + [H]	120.4
ethynyl	C#Cc1cc2cccc(N)c2[nH]1	C#Cc1[c]c2cccc(N)c2[nH]1 + [H]	120.4
hydroxy	Nc1cccc2cc(O)[nH]c12	Nc1cccc2[c]c(O)[nH]c12 + [H]	120.4
methoxycarbonyl	COC(=O)c1cc2cccc(N)c2[nH]1	COC(=O)c1[c]c2cccc(N)c2[nH]1 + [H]	120.5
trifluoromethyl	Nc1cccc2cc(C(F)(F)F)[nH]c12	Nc1cccc2[c]c(C(F)(F)F)[nH]c12 + [H]	120.7
cyano	N#Cc1cc2cccc(N)c2[nH]1	N#Cc1[c]c2cccc(N)c2[nH]1 + [H]	120.8
bromo	Nc1cccc2cc(Br)[nH]c12	Nc1cccc2[c]c(Br)[nH]c12 + [H]	120.8
methylsulfonyl	CS(=O)(=O)c1cc2cccc(N)c2[nH]1	CS(=O)(=O)c1[c]c2cccc(N)c2[nH]1 + [H]	121.0
carboxy	Nc1cccc2cc(C(=O)O)[nH]c12	Nc1cccc2[c]c(C(=O)O)[nH]c12 + [H]	122.2

Deprotonation enthalpy:

substituent	molecule	product	deprotonation enthalpy (kcal/mol)
carboxymethyl	CNC(=O)NCC(=O)O	CNC(=O)[N-]CC(=O)O	340.7
cyanomethyl	CNC(=O)NCC#N	CNC(=O)[N-]CC#N	345.9
fluoro	CNC(=O)NF	CNC(=O)[N-]F	345.9
phenoxy	CNC(=O)NOc1ccccc1	CNC(=O)[N-]Oc1ccccc1	347.0
silyl	CNC(=O)N[SiH3]	CNC(=O)[N-][SiH3]	352.8
benzyl	CNC(=O)NCc1ccccc1	CNC(=O)[N-]Cc1ccccc1	356.9
ethyl	CCNC(=O)NC	CC[N-]C(=O)NC	361.9
H	CNC(N)=O	CNC([NH-])=O	363.5